**Proton affinities, computed (gas phase, 298.15 K, ±2 kJ/mol)**

OCC1CCCCNC1:

ion formed: atom; proton affinity (kJ/mol)
OCC1CCCC[NH2+]C1: N; 983.7

CC(=O)OOC(=O)CC1CCC1:

CC(=O)OOC(=[OH+])CC1CCC1: O; 810.8
CC(=[OH+])OOC(=O)CC1CCC1: O; 802.7